Relaxed molecules, calculated positions (nm). Atoms in the order of the SMILES, hydrogens last

atom x y z
C1 -0.1905 -0.0845 0.0878
N2 -0.0634 -0.0226 0.0529
C3 -0.0445 0.1003 0.1293
C4 -0.0574 0.0063 -0.0900
C5 0.0843 0.0357 -0.1365
O6 0.1030 0.1114 -0.2305
B7 0.2117 -0.0385 -0.0687
O8 0.3320 -0.0182 -0.1267
O9 0.1979 -0.1170 0.0396
H10 -0.2756 -0.0193 0.0641
H11 -0.1923 -0.1058 0.1946
H12 -0.2020 -0.1780 0.0334
H13 -0.1242 0.1730 0.1090
H14 -0.0441 0.0773 0.2357
H15 0.0511 0.1458 0.1038
H16 -0.0889 -0.0832 -0.1444
H17 -0.1235 0.0887 -0.1198
H18 0.3218 0.0409 -0.2019
H19 0.1047 -0.1124 0.0685

Bonds of each atom but hydrogen, with their lengths:
C1: N2 0.1456, H10 0.1098, H11 0.1089, H12 0.1088
N2: C1 0.1456, C3 0.1459, C4 0.1459
C3: N2 0.1459, H13 0.1098, H14 0.1089, H15 0.1089
C4: N2 0.1459, C5 0.1520, H16 0.1094, H17 0.1098
C5: C4 0.1520, O6 0.1221, B7 0.1623
O6: C5 0.1221
B7: C5 0.1623, O8 0.1351, O9 0.1345
O8: B7 0.1351, H18 0.0962
O9: B7 0.1345, H19 0.0977

Double bond: C5=O6

SMILES: CN(C)CC(=O)B(O)O

---

atom x y z
O1 0.1070 0.1805 0.1168
C2 -0.0210 0.1569 0.0775
O3 -0.0479 0.1439 -0.0628
C4 -0.0613 0.0303 0.0191
O5 0.0429 -0.0634 0.0099
C6 0.0218 -0.1645 -0.0776
F7 -0.0826 -0.2395 -0.0416
F8 0.1296 -0.2401 -0.0788
F9 -0.0020 -0.1205 -0.2005
H10 0.1637 0.1118 0.0803
H11 -0.0907 0.2192 0.1315
H12 -0.1595 -0.0146 0.0261

Bonds of each atom but hydrogen, with their lengths:
O1: C2 0.1360, H10 0.0963
C2: O1 0.1360, O3 0.1434, C4 0.1451, H11 0.1080
O3: C2 0.1434, C4 0.1407
C4: C2 0.1451, O3 0.1407, O5 0.1404, H12 0.1082
O5: C4 0.1404, C6 0.1354
C6: O5 0.1354, F7 0.1335, F8 0.1317, F9 0.1327
F7: C6 0.1335
F8: C6 0.1317
F9: C6 0.1327

SMILES: O[C@H]1O[C@H]1OC(F)(F)F